Calculated forces (eV/Å, ±0.009) and positions (Å), a distorted molecule. Atoms in the order of the SMILES, hydrogens last

## O=C(O)[C@@H]1C=CC2=CC=C[C@@H]21

Energy above the relaxed shape: 1.405 eV

atom  Fx (eV/Å)  Fy (eV/Å)  Fz (eV/Å)  x (Å)   y (Å)   z (Å)
O1    1.268      -0.667     0.230      0.797   -1.702  -1.406
C2    -1.611     -4.585     -1.041     -0.014  -0.866  -1.650
O3    0.102      1.529      0.175      -1.185  -1.258  -2.276
C4    -0.128     3.405      -0.103     0.035   0.476   -1.260
C5    1.397      0.123      5.139      1.420   0.979   -1.108
C6    -1.883     0.399      -3.803     1.801   1.012   0.281
C7    -0.600     -1.636     -0.522     0.632   0.700   1.057
C8    0.160      0.689      0.721      0.378   -0.116  2.131
C9    -2.110     2.259      -6.172     -0.954  -0.609  2.115
C10   1.430      -1.623     3.524      -1.570  -0.195  0.808
C11   0.571      0.207      3.586      -0.612  0.703   0.082
H12   0.327      -0.290     0.100      -1.154  -2.205  -2.406
H13   -0.701     0.705      -1.023     -0.478  1.039   -1.990
H14   0.617      0.152      -1.285     2.097   1.258   -1.852
H15   0.643      0.024      0.279      2.753   1.324   0.628
H16   0.488      0.255      -0.250     1.003   -0.384  2.971
H17   -0.381     -0.881     1.254      -1.529  -1.137  2.802
H18   0.385      0.320      -0.006     -2.590  -0.466  0.528
H19   0.026      -0.383     -0.804     -0.999  1.733   0.255